**Reaction energies, computed (gas phase, 298.15 K, ±0.5 to 1 kcal/mol)**

reaction	heat of reaction (kcal/mol)	Gibbs energy of reaction (kcal/mol)
O=[N+]([O-])c1ccc(C#CCC(F)(F)F)cc1 + chlorine, ClCl -> O=[N+]([O-])c1ccc(C#CCC(F)(F)F)c(Cl)c1 + hydrogen chloride, Cl	-27.3	-26.5
O=[N+]([O-])c1ccc(C#CCC(F)(F)F)cc1 + methane, C -> CC#Cc1ccc([N+](=O)[O-])cc1 + CC(F)(F)F	-2.4	-5.1
O=[N+]([O-])c1ccc(C#CCc2cccs2)cc1 + chlorine, ClCl -> O=[N+]([O-])c1ccc(C#CCc2cccs2)cc1Cl + hydrogen chloride, Cl	-21.9	-21.2
O=[N+]([O-])c1ccc(C#CCc2cccs2)cc1 + nitric acid, O[N+](=O)[O-] -> O=[N+]([O-])c1ccc(C#CCc2cccs2)cc1[N+](=O)[O-] + water, O	-18.6	-16.9
OB(O)C#CCCF + hydrogen, [H][H] -> OB(O)C=CCCF	-34.6	-24.1
OB(O)C#CCCF + methane, C -> CC#CB(O)O + CCF	1.0	-1.2
OB(O)CC#Cc1ccccc1 + methane, C -> CB(O)O + propynylbenzene, CC#Cc1ccccc1	3.8	0.3
OB(O)CC#Cc1ccccc1 + nitric acid, O[N+](=O)[O-] -> O=[N+]([O-])c1cccc(C#CCB(O)O)c1 + water, O	-29.8	-28.2